Computed electron affinities of radicals (gas phase, 298.15 K, from a machine-learned potential, ±0.5 kcal/mol)

radical               anion                  electron affinity (kcal/mol)
C=C(C=CC(=O)OC)C[NH]  C=C(C=CC(=O)OC)C[NH-]  30.2